**Bond strengths of C=CCSC=CC(N)=O, computed (gas phase, 298.15 K, ±0.02 eV)**

bond	radicals formed	bond dissociation enthalpy (eV)
C-C	vinyl radical ([CH]=C) + [CH2]SC=CC(N)=O	4.095
C-S	allyl radical ([CH2]C=C) + NC(=O)C=C[S]	2.386
C-S	C=CC[S] + [CH]=CC(N)=O	3.836
C-C	[CH]=CSCC=C + N[C]=O	4.374
C-N	C=CCSC=C[C]=O + amino radical ([NH2])	4.227
C-H	[CH]=CCSC=CC(N)=O + hydrogen atom ([H])	4.840
C-H	C=[C]CSC=CC(N)=O + hydrogen atom ([H])	4.683
C-H	C=C[CH]SC=CC(N)=O + hydrogen atom ([H])	3.587
C-H	C=CCS[C]=CC(N)=O + hydrogen atom ([H])	4.553
C-H	C=CCSC=[C]C(N)=O + hydrogen atom ([H])	4.824
N-H	C=CCSC=CC([NH])=O + hydrogen atom ([H])	4.807